## Computed reaction thermochemistry (isolated molecules, 298.15 K, machine-learned potential, ±0.5 kcal/mol)

| reaction | type | ΔH (kcal/mol) | Gibbs energy of reaction (kcal/mol) | log10 K |
| --- | --- | --- | --- | --- |
| OC(CCl)CCF + Cl ⇌ CC(O)CCF + ClCl | reverse of the chlorination of a saturated carbon | 29.1 | 28.9 | -21.2 |
| CCCF + CCO ⇌ CC(O)CCF + C | reverse of the exchange of groups with methane | -7.1 | -4.6 | 3.4 |
| CC(O)CC(Cl)N(C)C + Cl ⇌ CC(O)CCN(C)C + ClCl | reverse of the chlorination of a saturated carbon | 32.2 | 32.4 | -23.7 |
| CC(O)C(Cl)CN(C)C + Cl ⇌ CC(O)CCN(C)C + ClCl | reverse of the chlorination of a saturated carbon | 30.2 | 29.5 | -21.6 |
| CCCS + CCO ⇌ CC(O)CCS + C | reverse of the exchange of groups with methane | -7.2 | -4.3 | 3.2 |
| CC(O)C(Cl)CS + Cl ⇌ CC(O)CCS + ClCl | reverse of the chlorination of a saturated carbon | 31.4 | 31.0 | -22.7 |
| CCCS(C)(=O)=O + CCO ⇌ CC(O)CCS(C)(=O)=O + C | reverse of the exchange of groups with methane | -8.6 | -4.9 | 3.6 |
| C=CCCS(C)(=O)=O + O ⇌ CC(O)CCS(C)(=O)=O | reverse of the loss of water | -14.6 | -1.9 | 1.4 |
| CC(S)C(Cl)CBr + Cl ⇌ CC(S)CCBr + ClCl | reverse of the chlorination of a saturated carbon | 30.2 | 29.4 | -21.5 |
| CC(S)CCCl + Br ⇌ CC(S)CCBr + Cl | reverse of the exchange of bromine for chlorine | -2.2 | -2.1 | 1.5 |
| CNC(=O)CCC(C)S + O ⇌ CC(S)CCC(=O)O + CN | reverse of the condensation of the acid with methylamine | 5.1 | 4.4 | -3.2 |
| CCC(C)S + O=C=O ⇌ CC(S)CCC(=O)O | reverse of the loss of carbon dioxide | 5.6 | 16.5 | -12.1 |
| CCCC(F)(F)F + CCS ⇌ CC(S)CCC(F)(F)F + C | reverse of the exchange of groups with methane | -4.6 | -2.1 | 1.5 |
| CC(S)CC(Cl)C(F)(F)F + Cl ⇌ CC(S)CCC(F)(F)F + ClCl | reverse of the chlorination of a saturated carbon | 24.3 | 23.6 | -17.3 |
| CC(C)S + CCC(N)=O ⇌ CC(S)CCC(N)=O + C | reverse of the exchange of groups with methane | -4.1 | -0.9 | 0.6 |
| CCCC(C)S + NC=O ⇌ CC(S)CCC(N)=O + C | reverse of the exchange of groups with methane | -10.0 | -7.2 | 5.3 |
| CCCCCC(C)S ⇌ CC(S)CCC1CC1 + [H][H] | reverse of the opening of the three-membered ring with hydrogen | 35.9 | 28.4 | -20.8 |
| CC(S)CCC1CC1Cl + Cl ⇌ CC(S)CCC1CC1 + ClCl | reverse of the chlorination of a saturated carbon | 28.1 | 27.3 | -20.0 |
| CC(S)CCC=O + [H][H] ⇌ CC(S)CCCO | reverse of the loss of hydrogen from the alcohol | -15.4 | -7.3 | 5.3 |
| C=CCC(C)S + O ⇌ CC(S)CCCO | reverse of the loss of water | -7.7 | 3.0 | -2.2 |
| CC(S)CCO + Cl ⇌ CC(S)CCCl + O | reverse of the exchange of chlorine for hydroxyl | -6.3 | -7.1 | 5.2 |
| CC(S)CC(Cl)Cl + Cl ⇌ CC(S)CCCl + ClCl | reverse of the chlorination of a saturated carbon | 27.4 | 26.7 | -19.5 |
| CCC(C)S + CS ⇌ CC(S)CCS + C | reverse of the exchange of groups with methane | -4.2 | -1.9 | 1.4 |
| CC(C)S + CCS ⇌ CC(S)CCS + C | reverse of the exchange of groups with methane | -3.4 | -1.1 | 0.8 |